## Computed conformers (isolated molecules, atoms numbered as in the SMILES, hydrogens last, from a machine-learned potential, ±0.004 eV)

### N[C@@H]([SiH3])C(=O)NC[C@@H]1CO1

conformer  shape                                                                                        ΔE (eV)
1          H11-N1-C2-Si3 159°; N1-C2-C4-O5 167°; C2-C4-N6-C7 179°; C4-N6-C7-C8 -98°; N6-C7-C8-C9 28°    0.000
2          H11-N1-C2-Si3 40°; N1-C2-C4-O5 171°; C2-C4-N6-C7 -171°; C4-N6-C7-C8 87°; N6-C7-C8-C9 145°    0.009
3          H11-N1-C2-Si3 81°; N1-C2-C4-O5 -169°; C2-C4-N6-C7 178°; C4-N6-C7-C8 -103°; N6-C7-C8-C9 27°   0.013
4          H11-N1-C2-Si3 -37°; N1-C2-C4-O5 -165°; C2-C4-N6-C7 -176°; C4-N6-C7-C8 94°; N6-C7-C8-C9 142°  0.027
5          H11-N1-C2-Si3 83°; N1-C2-C4-O5 -168°; C2-C4-N6-C7 -180°; C4-N6-C7-C8 84°; N6-C7-C8-C9 -94°   0.047

### N[C@@H]([SiH3])C(=O)NCCF

conformer  shape                                                                                          ΔE (eV)
1          H10-N1-C2-Si3 158°; N1-C2-C4-O5 166°; C2-C4-N6-C7 179°; C4-N6-C7-C8 -85°; N6-C7-C8-F9 -64°     0.000
2          H10-N1-C2-Si3 -37°; N1-C2-C4-O5 -169°; C2-C4-N6-C7 176°; C4-N6-C7-C8 -81°; N6-C7-C8-F9 -65°    0.013
3          H10-N1-C2-Si3 81°; N1-C2-C4-O5 -165°; C2-C4-N6-C7 -176°; C4-N6-C7-C8 84°; N6-C7-C8-F9 64°      0.013
4          H10-N1-C2-Si3 160°; N1-C2-C4-O5 168°; C2-C4-N6-C7 -175°; C4-N6-C7-C8 81°; N6-C7-C8-F9 179°     0.053
5          H10-N1-C2-Si3 -35°; N1-C2-C4-O5 -167°; C2-C4-N6-C7 -179°; C4-N6-C7-C8 -82°; N6-C7-C8-F9 -179°  0.069

### N[C@@H]([SiH3])C(=O)NCOc1ccccc1

conformer  shape                                                                                                                       ΔE (eV)
1          H15-N1-C2-Si3 161°; N1-C2-C4-O5 167°; C2-C4-N6-C7 -164°; C4-N6-C7-O8 82°; N6-C7-O8-C9 68°                                   0.000
2          H15-N1-C2-Si3 -37°; N1-C2-C4-O5 -166°; C2-C4-N6-C7 -171°; C4-N6-C7-O8 90°; N6-C7-O8-C9 70°; hydrogen bond N6-H···N1 2.13 Å  0.018
3          H15-N1-C2-Si3 80°; N1-C2-C4-O5 -165°; C2-C4-N6-C7 -173°; C4-N6-C7-O8 91°; N6-C7-O8-C9 71°; hydrogen bond N6-H···N1 2.14 Å   0.018
4          H15-N1-C2-Si3 160°; N1-C2-C4-O5 169°; C2-C4-N6-C7 -167°; C4-N6-C7-O8 91°; N6-C7-O8-C9 179°                                  0.018
5          H15-N1-C2-Si3 -35°; N1-C2-C4-O5 -169°; C2-C4-N6-C7 172°; C4-N6-C7-O8 -92°; N6-C7-O8-C9 -180°                                0.039

### N[C@@H]([SiH3])C(=O)NCc1ccco1

conformer  shape                                                                                         ΔE (eV)
1          H13-N1-C2-Si3 43°; N1-C2-C4-O5 171°; C2-C4-N6-C7 -166°; C4-N6-C7-C8 84°; N6-C7-C8-C9 -99°     0.000
2          H13-N1-C2-Si3 40°; N1-C2-C4-O5 167°; C2-C4-N6-C7 178°; C4-N6-C7-C8 -90°; N6-C7-C8-C9 103°     0.018
3          H13-N1-C2-Si3 -38°; N1-C2-C4-O5 -170°; C2-C4-N6-C7 174°; C4-N6-C7-C8 -86°; N6-C7-C8-C9 96°    0.025
4          H13-N1-C2-Si3 -37°; N1-C2-C4-O5 -165°; C2-C4-N6-C7 -174°; C4-N6-C7-C8 94°; N6-C7-C8-C9 -102°  0.028
5          H13-N1-C2-Si3 81°; N1-C2-C4-O5 -163°; C2-C4-N6-C7 -175°; C4-N6-C7-C8 104°; N6-C7-C8-C9 -106°  0.031

### NCC(=O)NCB(O)O

conformer  shape                                                                                                                                                          ΔE (eV)
1          H10-N1-C2-C3 88°; N1-C2-C3-O4 -169°; C2-C3-N5-C6 172°; C3-N5-C6-B7 62°; N5-C6-B7-O8 -44°; hydrogen bond N5-H···N1 2.14 Å; hydrogen bond O8-H···O4 1.76 Å       0.000
2          H10-N1-C2-C3 -160°; N1-C2-C3-O4 38°; C2-C3-N5-C6 -170°; C3-N5-C6-B7 -64°; N5-C6-B7-O8 -136°; hydrogen bond O9-H···O4 1.79 Å                                    0.143
3          H10-N1-C2-C3 -150°; N1-C2-C3-O4 -168°; C2-C3-N5-C6 -177°; C3-N5-C6-B7 -65°; N5-C6-B7-O8 -135°; hydrogen bond N5-H···N1 2.15 Å; hydrogen bond O9-H···O4 1.80 Å  0.162
4          H10-N1-C2-C3 64°; N1-C2-C3-O4 18°; C2-C3-N5-C6 177°; C3-N5-C6-B7 66°; N5-C6-B7-O8 133°; hydrogen bond O9-H···O4 1.82 Å                                         0.286
5          H10-N1-C2-C3 159°; N1-C2-C3-O4 167°; C2-C3-N5-C6 -177°; C3-N5-C6-B7 179°; N5-C6-B7-O8 -179°                                                                    0.325

### NCC(=O)NCBr

conformer  shape                                                                                                      ΔE (eV)
1          H8-N1-C2-C3 -156°; N1-C2-C3-O4 -161°; C2-C3-N5-C6 -173°; C3-N5-C6-Br7 91°; hydrogen bond N5-H···N1 2.16 Å  0.000
2          H8-N1-C2-C3 52°; N1-C2-C3-O4 -8°; C2-C3-N5-C6 169°; C3-N5-C6-Br7 -87°                                      0.094
3          H8-N1-C2-C3 65°; N1-C2-C3-O4 3°; C2-C3-N5-C6 14°; C3-N5-C6-Br7 77°                                         0.159
4          H8-N1-C2-C3 -176°; N1-C2-C3-O4 -119°; C2-C3-N5-C6 12°; C3-N5-C6-Br7 78°                                    0.193
5          H8-N1-C2-C3 -26°; N1-C2-C3-O4 12°; C2-C3-N5-C6 11°; C3-N5-C6-Br7 79°                                       0.217